## Geometry and vibrations, calculated (gas phase, Å, at the energy minimum)

### Nc1ccc(C(=C=O)COc2ccccc2)cc1, C15H13NO2

31
Nc1ccc(C(=C=O)COc2ccccc2)cc1
H 4.695 -2.998 -0.135
O -0.578 2.579 -2.241
H -3.144 3.542 1.215
H 0.143 -2.044 -0.108
C -0.494 1.481 -1.869
H 2.301 -3.183 0.106
H -2.863 3.104 3.635
C 0.899 -0.429 -1.308
C 2.059 0.104 -1.878
C 3.393 -1.719 -1.019
H -1.670 -1.480 -1.611
C -2.566 1.573 0.617
C -1.987 0.066 2.409
O -1.897 -0.743 0.224
C -0.413 0.227 -1.463
C -2.822 2.569 1.558
C -2.248 1.064 3.334
H -1.658 -0.916 2.718
C 2.240 -2.258 -0.452
C 3.285 -0.525 -1.735
C -1.701 -0.488 -1.164
C -2.147 0.318 1.047
N 4.617 -2.389 -0.932
H 5.420 -1.787 -1.005
H -2.555 0.045 -1.582
H -2.708 1.796 -0.430
C -2.665 2.325 2.914
H 4.165 -0.094 -2.194
H 2.006 1.020 -2.454
H -2.121 0.858 4.388
C 1.013 -1.619 -0.587

Vibrational wavenumbers, cm⁻¹: 17, 32, 33, 64, 87, 106, 140, 183, 235, 266, 280, 314, 376, 383, 412, 416, 421, 440, 494, 511, 515, 551, 601, 624, 632, 652, 660, 704, 722, 732, 765, 793, 826, 833, 834, 849, 901, 948, 968, 973, 978, 997, 1014, 1031, 1036, 1052, 1080, 1096, 1106, 1151, 1170, 1193, 1209, 1244, 1270, 1294, 1308, 1316, 1328, 1356, 1366, 1395, 1414, 1476, 1490, 1510, 1532, 1562, 1628, 1638, 1650, 1658, 1676, 2166, 3055, 3114, 3161, 3173, 3181, 3184, 3191, 3204, 3204, 3211, 3219, 3564, 3666
Zero-point energy: 154.1 kcal/mol
Entropy at 298.15 K (vibrations below 60 cm^-1 counted as 60): 526.3 J/(mol K)
Rotational constants (GHz): 0.755, 0.234, 0.205

### CP(C)C[Si](C)(C)c1cc2ncccc2c(OC/C=N/O)c1O, C16H23N2O3PSi

46
CP(C)C[Si](C)(C)c1cc2ncccc2c(OC/C=N/O)c1O
C 1.224 1.863 -0.058
C 3.444 0.487 1.520
H 0.270 5.730 2.292
C -1.230 -2.511 1.355
C 0.140 -4.687 0.257
C -3.215 -1.043 -1.366
H 2.248 -0.200 -0.930
H 3.909 0.275 2.480
H 1.893 4.249 1.134
O 2.587 2.080 -0.129
C -1.410 4.436 1.870
C -0.723 0.564 -0.747
H -3.638 -1.875 -1.932
H -0.982 -2.851 2.359
C 0.849 3.981 1.208
C -1.172 -0.489 -3.566
C -1.016 2.539 0.648
C 0.382 2.785 0.612
H -3.763 -0.142 -1.646
C -0.047 4.804 1.836
H -1.261 -3.300 -1.649
H 0.443 -5.053 1.237
C 0.676 0.803 -0.749
O 3.111 -1.698 1.371
C 3.312 1.911 1.076
N 2.961 -0.442 0.805
N -1.892 3.359 1.294
H 2.376 -2.190 0.955
H 0.285 -2.598 -2.130
Si -1.395 -0.870 -1.754
P 0.183 -2.853 0.240
H -1.417 -1.438 1.397
C -0.534 -2.514 -1.411
H 2.855 2.472 1.896
H -1.521 -1.317 -4.186
O 1.442 -0.058 -1.463
H -0.118 -0.317 -3.784
H 0.842 -5.073 -0.481
H -3.398 -1.232 -0.307
H -2.609 1.270 0.010
H -2.125 5.070 2.381
C -1.539 1.418 -0.039
H 4.298 2.339 0.891
H -0.858 -5.066 0.028
H -2.136 -3.021 1.023
H -1.731 0.404 -3.848

Vibrational wavenumbers, cm⁻¹: 28, 37, 60, 74, 78, 94, 105, 105, 122, 148, 160, 165, 172, 176, 180, 182, 197, 204, 212, 225, 242, 248, 263, 278, 289, 291, 297, 327, 340, 356, 375, 446, 456, 474, 510, 548, 572, 593, 609, 615, 641, 652, 668, 676, 698, 702, 713, 725, 730, 740, 768, 787, 796, 803, 811, 824, 833, 852, 865, 879, 888, 903, 921, 924, 944, 961, 967, 998, 1001, 1052, 1053, 1066, 1086, 1093, 1128, 1144, 1172, 1214, 1253, 1275, 1285, 1291, 1309, 1313, 1316, 1330, 1353, 1365, 1391, 1412, 1418, 1424, 1454, 1460, 1462, 1466, 1468, 1471, 1474, 1478, 1483, 1484, 1489, 1510, 1532, 1598, 1638, 1651, 1731, 3000, 3022, 3024, 3025, 3027, 3027, 3077, 3089, 3106, 3109, 3111, 3111, 3117, 3122, 3124, 3124, 3125, 3164, 3187, 3194, 3210, 3488, 3533
Zero-point energy: 230.5 kcal/mol
Entropy at 298.15 K (vibrations below 60 cm^-1 counted as 60): 698.1 J/(mol K)
Rotational constants (GHz): 0.296, 0.184, 0.142

### CC(=O)Nc1cocc1N(C)C, C8H12N2O2

24
CC(=O)Nc1cocc1N(C)C
H 0.778 0.027 1.231
C -2.734 1.309 0.012
C 2.249 -1.335 0.773
H -2.963 2.089 0.735
H 2.663 -0.021 2.458
H 0.934 -2.629 -1.703
N -1.318 0.994 0.088
C 2.984 -0.972 2.039
C -0.954 -0.098 -0.724
H -3.028 1.669 -0.984
N 1.113 -0.617 0.534
O -0.868 -1.727 -2.246
H -0.715 2.942 0.548
O 2.630 -2.209 0.018
H 2.816 -1.757 2.775
H -3.317 0.422 0.251
C 0.250 -1.840 -1.471
H -2.512 -0.467 -2.284
C -0.513 2.180 -0.203
C -1.584 -0.669 -1.785
H 4.048 -0.937 1.823
H -0.742 2.590 -1.195
C 0.237 -0.873 -0.517
H 0.545 1.930 -0.176

Vibrational wavenumbers, cm⁻¹: 44, 58, 84, 97, 114, 167, 199, 256, 270, 304, 316, 352, 389, 466, 516, 532, 587, 602, 630, 645, 690, 761, 797, 807, 896, 967, 970, 1025, 1058, 1063, 1073, 1124, 1163, 1188, 1195, 1231, 1246, 1272, 1288, 1353, 1401, 1420, 1445, 1472, 1480, 1491, 1497, 1505, 1510, 1523, 1557, 1621, 1675, 1752, 2965, 2979, 3056, 3085, 3087, 3132, 3135, 3138, 3157, 3291, 3329, 3622
Zero-point energy: 124.5 kcal/mol
Entropy at 298.15 K (vibrations below 60 cm^-1 counted as 60): 461.0 J/(mol K)
Rotational constants (GHz): 1.445, 0.662, 0.484

### CCC/C=C/c1cccc(NC(C)=O)c1, C13H17NO

32
CCC/C=C/c1cccc(NC(C)=O)c1
H 3.446 -2.465 1.341
C -0.497 -1.377 -0.442
H -4.074 4.580 0.051
C -2.364 1.905 -1.379
C -2.750 2.891 -0.277
H -3.250 1.356 -1.706
H -0.358 1.374 -0.645
H -2.442 -0.789 -1.192
C -1.309 0.942 -0.941
H 4.915 0.234 2.672
C 1.645 -1.974 0.503
H -4.694 3.386 -1.087
C 0.112 -3.701 -0.178
H -1.754 -3.024 -0.998
C 3.471 -0.444 1.275
H -1.854 3.415 0.064
C -1.485 -0.383 -0.881
H -0.127 -4.750 -0.288
C 1.332 -3.330 0.359
H -3.413 4.489 -1.580
C -3.791 3.895 -0.747
H 5.576 -0.217 1.106
C 0.736 -1.001 0.107
H -2.004 2.473 -2.243
O 2.941 0.614 0.998
C 4.857 -0.500 1.874
H 2.045 -4.084 0.669
H 5.123 -1.481 2.262
C -0.802 -2.732 -0.577
N 2.898 -1.670 1.066
H -3.127 2.332 0.581
H 0.996 0.035 0.235

Vibrational wavenumbers, cm⁻¹: 17, 21, 38, 53, 63, 79, 97, 110, 190, 231, 246, 258, 282, 322, 327, 343, 419, 452, 496, 522, 538, 594, 624, 637, 678, 699, 748, 783, 790, 834, 886, 900, 913, 922, 967, 981, 984, 994, 1013, 1030, 1041, 1057, 1073, 1118, 1122, 1154, 1184, 1191, 1251, 1266, 1280, 1296, 1307, 1327, 1337, 1353, 1368, 1396, 1406, 1417, 1474, 1481, 1486, 1500, 1501, 1507, 1511, 1516, 1574, 1639, 1656, 1707, 1757, 3012, 3033, 3034, 3056, 3057, 3078, 3108, 3115, 3134, 3137, 3145, 3155, 3167, 3181, 3202, 3260, 3646
Zero-point energy: 171.3 kcal/mol
Entropy at 298.15 K (vibrations below 60 cm^-1 counted as 60): 540.1 J/(mol K)
Rotational constants (GHz): 0.815, 0.274, 0.209

### CCC/C=C\c1cccc(NC(C)=O)c1, C13H17NO

32
CCC/C=C\c1cccc(NC(C)=O)c1
C 0.111 -1.951 1.816
H 1.418 3.543 0.724
H 0.575 0.005 -0.045
C -0.000 0.051 -2.121
H -0.922 3.384 -0.076
C -0.920 -2.016 -2.970
H 1.124 -3.439 2.958
C -0.256 2.520 -0.157
C 0.133 -0.538 -0.860
H -0.414 -3.472 0.591
C 0.824 2.647 0.919
H -0.597 -0.259 -4.160
H -0.004 -2.438 3.876
C 0.412 1.441 -2.373
H -0.862 1.635 0.038
H -0.614 -3.734 2.823
C -0.511 -0.706 -3.179
H -0.471 3.533 2.410
H -1.145 -3.608 -1.547
C 0.145 -2.962 2.938
C -0.820 -2.588 -1.711
C -0.289 -1.849 -0.653
H -0.299 1.777 2.541
O 0.356 -0.773 1.997
H -1.321 -2.596 -3.789
H 1.006 2.832 3.072
C 0.309 2.489 -1.542
C 0.230 2.702 2.318
H 1.508 1.799 0.846
N -0.186 -2.493 0.594
H 0.808 1.627 -3.365
H 0.673 3.440 -1.917

Vibrational wavenumbers, cm⁻¹: 22, 27, 42, 64, 75, 93, 115, 138, 195, 237, 250, 254, 297, 338, 352, 413, 429, 472, 494, 525, 541, 596, 625, 671, 682, 710, 746, 757, 768, 812, 887, 900, 908, 937, 959, 971, 983, 998, 1004, 1015, 1033, 1058, 1068, 1117, 1122, 1136, 1183, 1188, 1250, 1262, 1278, 1292, 1302, 1316, 1331, 1350, 1383, 1403, 1416, 1444, 1470, 1482, 1494, 1498, 1501, 1508, 1512, 1517, 1573, 1636, 1655, 1692, 1756, 3022, 3031, 3034, 3052, 3068, 3092, 3108, 3122, 3126, 3134, 3157, 3167, 3169, 3182, 3202, 3274, 3636
Zero-point energy: 171.7 kcal/mol
Entropy at 298.15 K (vibrations below 60 cm^-1 counted as 60): 527.6 J/(mol K)
Rotational constants (GHz): 0.598, 0.541, 0.293

### C=C[C@@H](N)OC#N, C4H6N2O

13
C=C[C@@H](N)OC#N
H -2.583 -0.930 0.928
H -0.265 -1.678 1.063
O 1.755 -0.267 0.359
H 0.897 -1.178 -1.219
H 0.924 1.060 -1.855
N 0.196 0.748 -1.231
H -0.102 1.499 -0.624
N 1.551 1.675 1.834
C 0.523 -0.419 -0.538
H -2.147 0.203 -0.469
C 1.655 0.743 1.147
C -1.834 -0.526 0.264
C -0.570 -0.931 0.342

Vibrational wavenumbers, cm⁻¹: 62, 90, 168, 290, 373, 418, 420, 521, 555, 614, 706, 743, 800, 916, 975, 1019, 1060, 1084, 1166, 1290, 1326, 1350, 1435, 1472, 1668, 1698, 2286, 3131, 3163, 3192, 3258, 3535, 3640
Zero-point energy: 63.5 kcal/mol
Entropy at 298.15 K (vibrations below 60 cm^-1 counted as 60): 355.3 J/(mol K)
Rotational constants (GHz): 4.256, 2.006, 1.820